# Calculated reaction thermochemistry (gas phase, 298.15 K, machine-learned potential, ±4 kJ/mol)

reaction,type,reaction enthalpy (kJ/mol)
CC1CCNN1 + CNc1cc2c(c(N)c1S)OCCCC2 -> Nc1c(S)c(NCC2CCNN2)cc2c1OCCCC2 + C (methane),reverse of the exchange of groups with methane,-18
Nc1c(S)c(NC(Cl)C2CCNN2)cc2c1OCCCC2 + Cl (hydrogen chloride) -> Nc1c(S)c(NCC2CCNN2)cc2c1OCCCC2 + ClCl (chlorine),reverse of the chlorination of a saturated carbon,155
Nc1c(S)c(NCC2CC(Cl)NN2)cc2c1OCCCC2 + Cl (hydrogen chloride) -> Nc1c(S)c(NCC2CCNN2)cc2c1OCCCC2 + ClCl (chlorine),reverse of the chlorination of a saturated carbon,151
Nc1c(S)c(NCC2CCNN2)c(Cl)c2c1OCCCC2 + Cl (hydrogen chloride) -> Nc1c(S)c(NCC2CCNN2)cc2c1OCCCC2 + ClCl (chlorine),reverse of the chlorination of the aromatic ring,113
Nc1c(O)[nH]c([N+](=O)[O-])c1S + O (water) -> Nc1c(S)c[nH]c1O + O[N+](=O)[O-] (nitric acid),reverse of the nitration of the aromatic ring with nitric acid,143
Nc1c(O)[nH]c(Cl)c1S + Cl (hydrogen chloride) -> Nc1c(S)c[nH]c1O + ClCl (chlorine),reverse of the chlorination of the aromatic ring,107
Nc1c[nH]c(C(Sc2cc(Cl)cnn2)S(N)(=O)=O)n1 + Cl (hydrogen chloride) -> Nc1c[nH]c(C(Sc2cccnn2)S(N)(=O)=O)n1 + ClCl (chlorine),reverse of the chlorination of the aromatic ring,117
Nc1c[nH]c(C(Sc2nnccc2Cl)S(N)(=O)=O)n1 + Cl (hydrogen chloride) -> Nc1c[nH]c(C(Sc2cccnn2)S(N)(=O)=O)n1 + ClCl (chlorine),reverse of the chlorination of the aromatic ring,105
Cc1nc(N)c[nH]1 + NS(=O)(=O)CSc1cccnn1 -> Nc1c[nH]c(C(Sc2cccnn2)S(N)(=O)=O)n1 + C (methane),reverse of the exchange of groups with methane,-29
Nc1c[nH]c(C(Sc2nnccc2[N+](=O)[O-])S(N)(=O)=O)n1 + O (water) -> Nc1c[nH]c(C(Sc2cccnn2)S(N)(=O)=O)n1 + O[N+](=O)[O-] (nitric acid),reverse of the nitration of the aromatic ring with nitric acid,90
Nc1nc(C=NO)[nH]c1[N+](=O)[O-] + O (water) -> Nc1c[nH]c(C=NO)n1 + O[N+](=O)[O-] (nitric acid),reverse of the nitration of the aromatic ring with nitric acid,141
C=NO + Cc1nc(N)c[nH]1 -> Nc1c[nH]c(C=NO)n1 + C (methane),reverse of the exchange of groups with methane,-44
Nc1c[nH]c(CNO)n1 -> Nc1c[nH]c(C=NO)n1 + [H][H] (hydrogen),reverse of the hydrogenation of the C=N bond,46
Nc1nc(C=NO)[nH]c1Cl + Cl (hydrogen chloride) -> Nc1c[nH]c(C=NO)n1 + ClCl (chlorine),reverse of the chlorination of the aromatic ring,111